A relaxed molecule: computed positions (Å); atoms in the order of the SMILES, hydrogens last

## C[Si](C)(C)c1ccc(S(C)(=O)=O)[nH]1

Bonds of each atom but hydrogen, with their lengths:
C1: Si2 1.862, H14 1.091, H15 1.091, H16 1.090
Si2: C1 1.862, C3 1.866, C4 1.866, C5 1.868
C3: Si2 1.866, H17 1.091, H18 1.092, H19 1.090
C4: Si2 1.866, H20 1.091, H21 1.092, H22 1.091
C5: Si2 1.868, C6 1.391, N13 1.372
C6: C5 1.391, C7 1.411, H23 1.077
C7: C6 1.411, C8 1.380, H24 1.077
C8: C7 1.380, S9 1.733, N13 1.365
S9: C8 1.733, C10 1.766, O11 1.430, O12 1.437
C10: S9 1.766, H25 1.086, H26 1.088, H27 1.086
O11: S9 1.430
O12: S9 1.437
N13: C5 1.372, C8 1.365, H28 1.006

Angles: C1–Si2–C3 110°, C1–Si2–C4 111°, C1–Si2–C5 108°, C3–Si2–C4 110°, C3–Si2–C5 110°, C4–Si2–C5 107°, Si2–C5–C6 131°, Si2–C5–N13 123°, C6–C5–N13 106°, C5–C6–C7 109°, C6–C7–C8 106°, C7–C8–S9 132°, C7–C8–N13 109°, S9–C8–N13 120°, C8–S9–C10 105°, C8–S9–O11 109°, C8–S9–O12 106°, C10–S9–O11 107°, C10–S9–O12 108°, O11–S9–O12 121°, C5–N13–C8 110°

28
C[Si](C)(C)c1ccc(S(C)(=O)=O)[nH]1
C 1.447 1.910 2.520
Si 1.353 0.328 1.542
C 1.098 -1.125 2.684
C 2.890 0.066 0.516
C -0.087 0.477 0.362
C -1.290 1.165 0.484
C -2.038 0.991 -0.700
C -1.271 0.194 -1.525
S -1.553 -0.430 -3.117
C -2.625 -1.812 -2.872
O -2.275 0.540 -3.880
O -0.287 -0.939 -3.569
N -0.112 -0.117 -0.874
H 2.256 1.868 3.251
H 0.519 2.089 3.065
H 1.623 2.765 1.868
H 1.004 -2.056 2.123
H 1.941 -1.230 3.370
H 0.193 -1.001 3.279
H 3.772 -0.006 1.154
H 2.837 -0.858 -0.063
H 3.047 0.891 -0.180
H -1.588 1.744 1.342
H -3.002 1.403 -0.945
H -2.139 -2.527 -2.215
H -2.789 -2.243 -3.857
H -3.560 -1.458 -2.448
H 0.636 -0.622 -1.318